A relaxed molecule, calculated positions (Å). Atoms in the order of the SMILES, hydrogens last

23
C9H11NO2
C 1.36 -0.85 2.59
C 1.20 -2.03 1.68
O 0.92 -3.14 2.08
C 1.37 -1.77 0.18
C 0.13 -1.11 -0.35
C 0.11 0.10 -0.90
C -1.15 0.79 -1.36
C -1.11 0.96 -2.86
O -1.12 2.03 -3.42
C -1.35 2.14 -0.68
C -1.36 1.99 0.78
N -1.34 1.83 1.92
H 1.20 -1.15 3.62
H 0.64 -0.07 2.32
H 2.36 -0.42 2.47
H 2.23 -1.14 0.00
H 1.52 -2.74 -0.29
H -0.79 -1.67 -0.24
H 1.03 0.67 -1.00
H -2.00 0.13 -1.14
H -1.04 0.02 -3.44
H -2.28 2.61 -1.00
H -0.54 2.82 -0.96

Bonds of each atom but hydrogen, with their lengths:
C1: C2 1.50, H13 1.08, H14 1.10, H15 1.10
C2: C1 1.50, O3 1.21, C4 1.53
O3: C2 1.21
C4: C2 1.53, C5 1.50, H16 1.08, H17 1.09
C5: C4 1.50, C6 1.33, H18 1.08
C6: C5 1.33, C7 1.51, H19 1.09
C7: C6 1.51, C8 1.51, C10 1.52, H20 1.10
C8: C7 1.51, O9 1.21, H21 1.11
O9: C8 1.21
C10: C7 1.52, C11 1.47, H22 1.09, H23 1.09
C11: C10 1.47, N12 1.15
N12: C11 1.15

Double bonds: C2=O3, C5=C6, C8=O9
Triple bond: C11#N12

C7 [C@H]: H20, C8, C10 anticlockwise seen from C6
C5=C6 E: C4 and C7 on opposite sides

SMILES: CC(=O)C/C=C/[C@H](C=O)CC#N